# Calculated conformers (gas phase, atoms numbered as in the SMILES, hydrogens last, from a machine-learned potential, ±0.1 kcal/mol)

## c1ncc2c(n1)CCC[C@H]2C[C@H]1CNC[C@H]2CSC[C@@H]21

conformer,shape,ΔE (kcal/mol)
1,C9-C10-C11-C12 -172°; C10-C11-C12-C13 65°; C11 on C12 equatorial; C17 on C16 equatorial; C19 on C20 equatorial,0.00
2,C9-C10-C11-C12 -56°; C10-C11-C12-C13 163°; C11 on C12 equatorial; C17 on C16 equatorial; C19 on C20 equatorial,1.10
3,C9-C10-C11-C12 -98°; C10-C11-C12-C13 60°; C11 on C12 equatorial; C17 on C16 equatorial; C19 on C20 equatorial,1.40
4,C9-C10-C11-C12 -63°; C10-C11-C12-C13 111°; C11 on C12 equatorial; C17 on C16 equatorial; C19 on C20 equatorial,1.61
5,C9-C10-C11-C12 -98°; C10-C11-C12-C13 60°; C11 on C12 equatorial; C17 on C16 equatorial; C19 on C20 equatorial,1.98

## c1ncc2c(n1)CCC[C@H]2C[C@H]1CNC[C@@H]2CSC[C@@H]21

conformer,shape,ΔE (kcal/mol)
1,C9-C10-C11-C12 -53°; C10-C11-C12-C13 -179°; C11 on C12 axial; C17 on C16 equatorial; C19 on C20 axial,0.00
2,C9-C10-C11-C12 51°; C10-C11-C12-C13 63°; C11 on C12 axial; C17 on C16 equatorial; C19 on C20 axial,0.61
3,C9-C10-C11-C12 -173°; C10-C11-C12-C13 69°,5.03
4,C9-C10-C11-C12 -74°; C10-C11-C12-C13 -41°; C11 on C12 axial; C17 on C16 equatorial; C19 on C20 axial,6.28

## c1ncc2c(n1)CCC[C@H]2C[C@@H]1CNC[C@H]2CSC[C@H]21

conformer,shape,ΔE (kcal/mol)
1,C9-C10-C11-C12 -55°; C10-C11-C12-C13 -57°; C11 on C12 equatorial; C17 on C16 axial; C19 on C20 equatorial,0.00
2,C9-C10-C11-C12 -54°; C10-C11-C12-C13 -55°; C11 on C12 axial; C17 on C16 equatorial; C19 on C20 axial,1.42
3,C9-C10-C11-C12 48°; C10-C11-C12-C13 -180°; C11 on C12 axial; C17 on C16 equatorial; C19 on C20 axial,2.01
4,C9-C10-C11-C12 -61°; C10-C11-C12-C13 -135°; C11 on C12 axial; C17 on C16 equatorial; C19 on C20 axial,2.30
5,C9-C10-C11-C12 66°; C10-C11-C12-C13 -109°; C11 on C12 axial; C17 on C16 equatorial; C19 on C20 axial,2.63

## CS(=O)(=O)C[C@H](N)OC(F)(F)F

conformer,shape,ΔE (kcal/mol)
1,C1-S2-C5-C6 78°; S2-C5-C6-N7 65°; C5-C6-N7-H19 -56°; C5-C6-O8-C9 -100°; C6-O8-C9-F10 -62°; hydrogen bond N7-H···O4 2.11 Å,0.00
2,C1-S2-C5-C6 77°; S2-C5-C6-N7 -75°; C5-C6-N7-H19 174°; C5-C6-O8-C9 -112°; C6-O8-C9-F10 59°,1.11
3,C1-S2-C5-C6 78°; S2-C5-C6-N7 -74°; C5-C6-N7-H19 172°; C5-C6-O8-C9 49°; C6-O8-C9-F10 -79°,2.83
4,C1-S2-C5-C6 -158°; S2-C5-C6-N7 71°; C5-C6-N7-H19 -60°; C5-C6-O8-C9 -96°; C6-O8-C9-F10 57°; hydrogen bond N7-H···O3 2.12 Å,2.97
5,C1-S2-C5-C6 62°; S2-C5-C6-N7 -166°; C5-C6-N7-H19 180°; C5-C6-O8-C9 -145°; C6-O8-C9-F10 -177°,3.83

## C=CC/C=C\OCC(=C)C1CC1

conformer,shape,ΔE (kcal/mol)
1,C1-C2-C3-C4 8°; C2-C3-C4-C5 -109°; C4-C5-O6-C7 153°; C5-O6-C7-C8 -66°; O6-C7-C8-C9 129°,0.00
2,C1-C2-C3-C4 -7°; C2-C3-C4-C5 130°; C4-C5-O6-C7 -155°; C5-O6-C7-C8 74°; O6-C7-C8-C9 -122°,0.16
3,C1-C2-C3-C4 -125°; C2-C3-C4-C5 128°; C4-C5-O6-C7 -162°; C5-O6-C7-C8 70°; O6-C7-C8-C9 -121°,0.55
4,C1-C2-C3-C4 -118°; C2-C3-C4-C5 -117°; C4-C5-O6-C7 170°; C5-O6-C7-C8 -80°; O6-C7-C8-C9 -2°,0.78
5,C1-C2-C3-C4 -119°; C2-C3-C4-C5 -113°; C4-C5-O6-C7 -165°; C5-O6-C7-C8 -171°; O6-C7-C8-C9 -123°,1.33

## C=C(C)c1ccc([SiH3])[nH]1

conformer,shape,ΔE (kcal/mol)
1,C1-C2-C4-C5 -179°,0.00
2,C1-C2-C4-C5 1°,1.06